Tautomers (computed, gas phase, 298.15 K, ±0.3 to 0.6 kcal/mol)

tautomer A: tautomer B; ΔH (A to B) (kcal/mol); ΔG (A to B) (kcal/mol)
N=C(c1ccccc1)C(O)NCCl: NC(C(=O)NCCl)c1ccccc1; -19.2; -19.3
NC(C(O)=NCCl)c1ccccc1: NC(C(=O)NCCl)c1ccccc1; -14.5; -14.5
NC(=C(O)NCCl)c1ccccc1: NC(C(=O)NCCl)c1ccccc1; -18.6; -18.9
N#CC=C(O)c1cccc(C(=O)O)c1: N#CCC(=O)c1cccc(C(=O)O)c1; -2.6; -2.8
CSCC=CO: CSCCC=O; -5.3; -6.1
OC=C(O)NC1=CC=CC(=S)C1: O=C(CO)Nc1cccc(S)c1; -46.2; -46.3
OC=C(O)N=C1C=CCC(S)=C1: O=C(CO)Nc1cccc(S)c1; -42.4; -43.1
O=C(CO)NC1=CC=CC(=S)C1: O=C(CO)Nc1cccc(S)c1; -22.6; -22.6
O=CC(O)N=C1C=CCC(S)=C1: O=C(CO)Nc1cccc(S)c1; -38.9; -39.6
CCN1CCC(C(F)(F)F)C=C1O: CCN1CCC(C(F)(F)F)CC1=O; -22.4; -22.8
Cn1ncc(=N)[nH]1: Cn1ncc(N)n1; -26.2; -27.3